## Conformers, calculated (gas phase, atoms numbered as in the SMILES, hydrogens last, from a machine-learned potential, ±0.4 kJ/mol)

### C#CC[C@H](C)c1cccc([Si](C)(C)C)n1

| conformer | shape | ΔE (kJ/mol) |
| --- | --- | --- |
| 1 | C2-C3-C4-C5 -176°; C3-C4-C6-C7 -123°; C9-C10-Si11-C12 -2° | 0.0 |
| 2 | C2-C3-C4-C5 -63°; C3-C4-C6-C7 -128°; C9-C10-Si11-C12 -2° | 0.4 |
| 3 | C2-C3-C4-C5 -63°; C3-C4-C6-C7 -120°; C9-C10-Si11-C12 -118° | 0.5 |
| 4 | C2-C3-C4-C5 -60°; C3-C4-C6-C7 69°; C9-C10-Si11-C12 -3° | 5.9 |

### C#CC[C@H]([C@@H]1C[C@H](CN)C1)[C@H]1Cc2csnc2[C@H]1Cl

| conformer | shape | ΔE (kJ/mol) |
| --- | --- | --- |
| 1 | C2-C3-C4-C5 66°; C3-C4-C5-C6 161°; C6-C7-C8-N9 -170°; C7-C8-N9-H30 177°; C3-C4-C11-C12 -176° | 0.0 |
| 2 | C2-C3-C4-C5 71°; C3-C4-C5-C6 37°; C6-C7-C8-N9 -171°; C7-C8-N9-H30 57°; C3-C4-C11-C12 -175° | 6.7 |
| 3 | C2-C3-C4-C5 73°; C3-C4-C5-C6 41°; C6-C7-C8-N9 67°; C7-C8-N9-H30 59°; C3-C4-C11-C12 -177° | 6.9 |
| 4 | C2-C3-C4-C5 -170°; C3-C4-C5-C6 160°; C6-C7-C8-N9 67°; C7-C8-N9-H30 60°; C3-C4-C11-C12 164° | 12.3 |
| 5 | C2-C3-C4-C5 68°; C3-C4-C5-C6 -89°; C6-C7-C8-N9 66°; C7-C8-N9-H30 -178°; C3-C4-C11-C12 -175° | 13.0 |

### C#CC[C@H]([C@@H]1C[C@H](CN)C1)[C@@H]1Cc2csnc2[C@H]1Cl

| conformer | shape | ΔE (kJ/mol) |
| --- | --- | --- |
| 1 | C2-C3-C4-C5 65°; C3-C4-C5-C6 156°; C6-C7-C8-N9 -49°; C7-C8-N9-H30 -165°; C3-C4-C11-C12 -60° | 0.0 |
| 2 | C2-C3-C4-C5 65°; C3-C4-C5-C6 156°; C6-C7-C8-N9 -170°; C7-C8-N9-H30 178°; C3-C4-C11-C12 -60° | 0.4 |
| 3 | C2-C3-C4-C5 51°; C3-C4-C5-C6 168°; C6-C7-C8-N9 69°; C7-C8-N9-H30 -63°; C3-C4-C11-C12 59° | 0.6 |
| 4 | C2-C3-C4-C5 177°; C3-C4-C5-C6 168°; C6-C7-C8-N9 66°; C7-C8-N9-H30 -58°; C3-C4-C11-C12 39° | 0.8 |
| 5 | C2-C3-C4-C5 67°; C3-C4-C5-C6 168°; C6-C7-C8-N9 -171°; C7-C8-N9-H30 -60°; C3-C4-C11-C12 82° | 1.6 |

### C#CC[C@H]([C@@H]1C[C@H](CN)C1)[C@@H]1Cc2csnc2[C@@H]1Cl

| conformer | shape | ΔE (kJ/mol) |
| --- | --- | --- |
| 1 | C2-C3-C4-C5 66°; C3-C4-C5-C6 164°; C6-C7-C8-N9 69°; C7-C8-N9-H30 -64°; C3-C4-C11-C12 -46° | 0.0 |
| 2 | C2-C3-C4-C5 66°; C3-C4-C5-C6 164°; C6-C7-C8-N9 -52°; C7-C8-N9-H30 -167°; C3-C4-C11-C12 -46° | 0.4 |
| 3 | C2-C3-C4-C5 66°; C3-C4-C5-C6 166°; C6-C7-C8-N9 -54°; C7-C8-N9-H30 59°; C3-C4-C11-C12 -46° | 1.9 |
| 4 | C2-C3-C4-C5 72°; C3-C4-C5-C6 40°; C6-C7-C8-N9 -173°; C7-C8-N9-H30 -180°; C3-C4-C11-C12 -52° | 6.7 |
| 5 | C2-C3-C4-C5 69°; C3-C4-C5-C6 35°; C6-C7-C8-N9 -171°; C7-C8-N9-H30 -65°; C3-C4-C11-C12 -52° | 7.6 |

### C#CC[C@H]([C@@H]1C[C@@H](CN)C1)[C@H]1Cc2csnc2[C@H]1Cl

| conformer | shape | ΔE (kJ/mol) |
| --- | --- | --- |
| 1 | C2-C3-C4-C5 65°; C3-C4-C5-C6 161°; C6-C7-C8-N9 171°; C7-C8-N9-H30 59°; C3-C4-C11-C12 -176° | 0.0 |
| 2 | C2-C3-C4-C5 75°; C3-C4-C5-C6 44°; C6-C7-C8-N9 -70°; C7-C8-N9-H30 176°; C3-C4-C11-C12 -177° | 9.2 |
| 3 | C2-C3-C4-C5 78°; C3-C4-C5-C6 46°; C6-C7-C8-N9 -66°; C7-C8-N9-H30 176°; C3-C4-C11-C12 -176° | 9.6 |
| 4 | C2-C3-C4-C5 -72°; C3-C4-C5-C6 167°; C6-C7-C8-N9 -70°; C7-C8-N9-H30 176°; C3-C4-C11-C12 -180° | 13.1 |
| 5 | C2-C3-C4-C5 68°; C3-C4-C5-C6 -89°; C6-C7-C8-N9 174°; C7-C8-N9-H30 -63°; C3-C4-C11-C12 -175° | 14.4 |

### C#CC[C@H](CC(=O)CN)[C@](C#N)(CO)O[C@@H]1CCO1

| conformer | shape | ΔE (kJ/mol) |
| --- | --- | --- |
| 1 | C2-C3-C4-C5 66°; C3-C4-C5-C6 167°; C4-C5-C6-O7 -57°; C5-C6-C8-N9 16°; C6-C8-N9-H28 -83°; hydrogen bond O14-H···O19 1.95 Å | 0.0 |
| 2 | C2-C3-C4-C5 -57°; C3-C4-C5-C6 91°; C4-C5-C6-O7 36°; C5-C6-C8-N9 -177°; C6-C8-N9-H28 62° | 0.6 |
| 3 | C2-C3-C4-C5 53°; C3-C4-C5-C6 166°; C4-C5-C6-O7 -30°; C5-C6-C8-N9 178°; C6-C8-N9-H28 66° | 8.3 |
| 4 | C2-C3-C4-C5 44°; C3-C4-C5-C6 63°; C4-C5-C6-O7 16°; C5-C6-C8-N9 -173°; C6-C8-N9-H28 62° | 8.7 |
| 5 | C2-C3-C4-C5 -157°; C3-C4-C5-C6 77°; C4-C5-C6-O7 -82°; C5-C6-C8-N9 -172°; C6-C8-N9-H28 -52° | 12.8 |